Bond strengths of COCCC(=O)OCc1ccc(N)cc1, computed (gas phase, 298.15 K, machine-learned potential, ±3 kJ/mol)

bond: radicals formed | bond dissociation enthalpy (kJ/mol)
C-O: COCCC([O])=O + [CH2]c1ccc(N)cc1 | 319.7
C-C: [CH2]OC + [CH2]C(=O)OCc1ccc(N)cc1 | 348.2
C-O: [CH3] (methyl radical) + Nc1ccc(COC(=O)CC[O])cc1 | 352.0
C-O: C[O] (methoxy radical) + [CH2]CC(=O)OCc1ccc(N)cc1 | 358.6
C-H: COCCC(=O)O[CH]c1ccc(N)cc1 + [H] (hydrogen atom) | 361.5
N-H: COCCC(=O)OCc1ccc([NH])cc1 + [H] (hydrogen atom) | 381.1
C-C: [CH2]COC + Nc1ccc(CO[C]=O)cc1 | 391.1
C-H: COC[CH]C(=O)OCc1ccc(N)cc1 + [H] (hydrogen atom) | 399.0
C-H: CO[CH]CC(=O)OCc1ccc(N)cc1 + [H] (hydrogen atom) | 399.9
C-H: [CH2]OCCC(=O)OCc1ccc(N)cc1 + [H] (hydrogen atom) | 403.6
C-O: COCC[C]=O + Nc1ccc(C[O])cc1 | 422.3
C-C: [CH2]OC(=O)CCOC + Nc1cc[c]cc1 | 432.4
C-N: COCCC(=O)OCc1cc[c]cc1 + [NH2] (amino radical) | 437.0
C-H: COCCC(=O)OCc1[c]cc(N)cc1 + [H] (hydrogen atom) | 471.0
C-H: COCCC(=O)OCc1c[c]c(N)cc1 + [H] (hydrogen atom) | 473.7